A distorted molecule: computed positions (nm) and forces (kJ/mol/nm, ±9); atoms in the order of the SMILES, hydrogens last

CC(C)(C)C/C(O)=C\S:

Energy above the relaxed shape: 353.2 kJ/mol

Positions:
C1 0.1630 0.0758 -0.1084
C2 0.0358 0.0748 0.0017
C3 0.0266 0.2244 0.0623
C4 0.0988 -0.0125 0.1221
C5 -0.0895 0.0333 -0.0362
C6 -0.0979 -0.1073 -0.0726
O7 -0.0530 -0.1318 -0.2074
C8 -0.1393 -0.2207 -0.0166
S9 -0.2115 -0.2063 0.1492
H10 0.1113 0.1255 -0.1967
H11 0.1648 -0.0284 -0.1539
H12 0.2400 0.1312 -0.0677
H13 0.1130 0.2608 0.1067
H14 -0.0442 0.2385 0.1374
H15 -0.0124 0.2787 -0.0135
H16 0.0312 -0.0021 0.2184
H17 0.1994 0.0262 0.1604
H18 0.1099 -0.1010 0.0985
H19 -0.1433 0.0982 -0.1123
H20 -0.1438 0.0295 0.0485
H21 -0.0722 -0.2120 -0.2448
H22 -0.1464 -0.3078 -0.0677
H23 -0.0984 -0.2459 0.2305

Forces:
C1 -6399 -1505 -1809
C2 8666 2897 3442
C3 -25 -3464 -548
C4 -1834 9520 3789
C5 -3235 -1232 -3483
C6 549 -2975 -4444
O7 926 4684 1792
C8 -733 3298 3764
S9 1602 -963 505
H10 1066 187 802
H11 1090 1072 1168
H12 1813 432 472
H13 1928 553 54
H14 -1513 -627 1473
H15 -505 2284 -2486
H16 1000 -419 -1844
H17 -1238 -169 -948
H18 869 -8504 -2172
H19 729 -781 669
H20 -2273 654 2917
H21 -951 -3054 -632
H22 -21 -2407 -1216
H23 -1509 522 -1263

Bond to hydrogen, length, relaxed length, force on H away from its neighbour:
C1–H10 0.1138 0.1090 -1025
C1–H11 0.1137 0.1088 -1432
C1–H12 0.1032 0.1091 1770
C3–H13 0.1037 0.1090 1823
C3–H14 0.1042 0.1092 2005
C3–H15 0.1011 0.1090 3286
C4–H16 0.1181 0.1091 -2113
C4–H17 0.1144 0.1091 -1463
C4–H18 0.0923 0.1091 8817
C5–H19 0.1136 0.1093 -1240
C5–H20 0.1007 0.1090 3655
O7–H21 0.0906 0.0962 3168
C8–H22 0.1012 0.1084 2686
S9–H23 0.1448 0.1340 -2030